Reaction energies, computed (gas phase, 298.15 K, ±0.8 kcal/mol):

| reaction | type | heat of reaction (kcal/mol) | Gibbs energy of reaction (kcal/mol) | log10 K |
| --- | --- | --- | --- | --- |
| CC(C)c1cnc(C(C)(C)C)c(Cl)n1 + hydrogen chloride (Cl) → CC(C)c1cnc(C(C)(C)C)cn1 + chlorine (ClCl) | reverse of the chlorination of the aromatic ring | 27.2 | 26.4 | -19.4 |
| CC(C)c1ncc(C(C)(C)C)nc1[N+](=O)[O-] + water (O) → CC(C)c1cnc(C(C)(C)C)cn1 + nitric acid (O[N+](=O)[O-]) | reverse of the nitration of the aromatic ring with nitric acid | 26.5 | 25.1 | -18.4 |
| ethane (CC) + CCc1cnc(C(C)(C)C)cn1 → CC(C)c1cnc(C(C)(C)C)cn1 + methane (C) | reverse of the exchange of groups with methane | -4.3 | -3.1 | 2.2 |
| CC(C)c1cnc(C(C)(C)CCl)cn1 + hydrogen chloride (Cl) → CC(C)c1cnc(C(C)(C)C)cn1 + chlorine (ClCl) | reverse of the chlorination of a saturated carbon | 29.1 | 28.3 | -20.8 |